Proton affinities, computed (gas phase, 298.15 K, from a machine-learned potential, ±2 kJ/mol)

**CCCNC(=O)c1cccc(C#N)c1**

| ion formed | atom | proton affinity (kJ/mol) |
| --- | --- | --- |
| CCCNC(=[OH+])c1cccc(C#N)c1 | O | 883.3 |
| CCCNC(=O)c1cccc(C#[NH+])c1 | N | 815.0 |

**O=C(CC1CC1)Nc1ccccc1**

| ion formed | atom | proton affinity (kJ/mol) |
| --- | --- | --- |
| [OH+]=C(CC1CC1)Nc1ccccc1 | O | 912.4 |

**O=S(=O)(O)OC=CCBr**

| ion formed | atom | proton affinity (kJ/mol) |
| --- | --- | --- |
| O=S(O)(=[OH+])OC=CCBr | O | 761.3 |
| O=S(=O)(O)[OH+]C=CCBr | O | 707.8 |
| O=S(=O)([OH2+])OC=CCBr | O | 701.7 |

**CC(=O)OC(C)N=[N+]=[N-]**

| ion formed | atom | proton affinity (kJ/mol) |
| --- | --- | --- |
| CC(=[OH+])OC(C)N=[N+]=[N-] | O | 830.1 |

**COC(=O)C(=O)P(C)C**

| ion formed | atom | proton affinity (kJ/mol) |
| --- | --- | --- |
| COC(=O)C(=O)[PH+](C)C | P | 905.7 |
| COC(=O)C(=[OH+])P(C)C | O | 862.4 |
| COC(=[OH+])C(=O)P(C)C | O | 834.0 |
| C[OH+]C(=O)C(=O)P(C)C | O | 768.9 |